Computed effects of one substituent (gas phase, 298.15 K, ±0.7 kcal/mol)

Bond dissociation enthalpy:

| substituent | molecule | product | bond dissociation enthalpy (kcal/mol) |
| --- | --- | --- | --- |
| methyl | CC(Cc1ccccc1)NC(=O)c1ccccc1 | CC(Cc1ccccc1)NC(=O)c1cc[c]cc1 + [H] | 112.8 |
| H | O=C(NCCc1ccccc1)c1ccccc1 | O=C(NCCc1ccccc1)c1cc[c]cc1 + [H] | 112.8 |
| amino | NC(Cc1ccccc1)NC(=O)c1ccccc1 | NC(Cc1ccccc1)NC(=O)c1cc[c]cc1 + [H] | 112.8 |
| mercapto | O=C(NC(S)Cc1ccccc1)c1ccccc1 | O=C(NC(S)Cc1ccccc1)c1cc[c]cc1 + [H] | 112.8 |
| hydroxy | O=C(NC(O)Cc1ccccc1)c1ccccc1 | O=C(NC(O)Cc1ccccc1)c1cc[c]cc1 + [H] | 112.9 |
| fluoro | O=C(NC(F)Cc1ccccc1)c1ccccc1 | O=C(NC(F)Cc1ccccc1)c1cc[c]cc1 + [H] | 112.9 |
| chloro | O=C(NC(Cl)Cc1ccccc1)c1ccccc1 | O=C(NC(Cl)Cc1ccccc1)c1cc[c]cc1 + [H] | 112.9 |
| bromo | O=C(NC(Br)Cc1ccccc1)c1ccccc1 | O=C(NC(Br)Cc1ccccc1)c1cc[c]cc1 + [H] | 112.9 |

| substituent | molecule | product | bond dissociation enthalpy (kcal/mol) |
| --- | --- | --- | --- |
| aminomethyl | Cc1ccc(CN)cc1 | Cc1[c]cc(CN)cc1 + [H] | 112.2 |
| cyclopropyl | Cc1ccc(C2CC2)cc1 ((4-methylphenyl)cyclopropane) | Cc1[c]cc(C2CC2)cc1 + [H] | 112.2 |
| methoxy | COc1ccc(C)cc1 | COc1c[c]c(C)cc1 + [H] | 112.2 |
| ethyl | CCc1ccc(C)cc1 | CCc1c[c]c(C)cc1 + [H] | 112.3 |
| hydroxymethyl | Cc1ccc(CO)cc1 | Cc1[c]cc(CO)cc1 + [H] | 112.4 |
| H | Cc1ccccc1 (toluene) | Cc1[c]cccc1 + [H] | 112.4 |
| phenyl | Cc1ccc(-c2ccccc2)cc1 ((4-methylphenyl)benzene) | Cc1[c]cc(-c2ccccc2)cc1 + [H] | 112.4 |
| hydroxy | Cc1ccc(O)cc1 | Cc1[c]cc(O)cc1 + [H] | 112.5 |
| acetyl | CC(=O)c1ccc(C)cc1 | CC(=O)c1c[c]c(C)cc1 + [H] | 112.6 |
| 2-furyl | Cc1ccc(-c2ccco2)cc1 (2-(4-methylphenyl)furan) | Cc1[c]cc(-c2ccco2)cc1 + [H] | 112.6 |
| methoxycarbonyl | COC(=O)c1ccc(C)cc1 | COC(=O)c1c[c]c(C)cc1 + [H] | 112.8 |
| cyano | Cc1ccc(C#N)cc1 | Cc1[c]cc(C#N)cc1 + [H] | 113.2 |

Imine formation with methylamine with CN:

| substituent | molecule | product | reaction enthalpy (kcal/mol) |
| --- | --- | --- | --- |
| methylsulfonyl | CC(=O)NCC(=O)c1cccc(S(C)(=O)=O)c1 | CN=C(CNC(C)=O)c1cccc(S(C)(=O)=O)c1 + O | -0.7 |
| carboxy | CC(=O)NCC(=O)c1cccc(C(=O)O)c1 | CN=C(CNC(C)=O)c1cccc(C(=O)O)c1 + O | -0.1 |
| chloro | CC(=O)NCC(=O)c1cccc(Cl)c1 | CN=C(CNC(C)=O)c1cccc(Cl)c1 + O | -0.1 |
| trifluoromethyl | CC(=O)NCC(=O)c1cccc(C(F)(F)F)c1 | CN=C(CNC(C)=O)c1cccc(C(F)(F)F)c1 + O | 0.0 |
| fluoro | CC(=O)NCC(=O)c1cccc(F)c1 | CN=C(CNC(C)=O)c1cccc(F)c1 + O | 0.1 |
| H | CC(=O)NCC(=O)c1ccccc1 | CN=C(CNC(C)=O)c1ccccc1 + O | 0.3 |
| carbamoyl | CC(=O)NCC(=O)c1cccc(C(N)=O)c1 | CN=C(CNC(C)=O)c1cccc(C(N)=O)c1 + O | 0.3 |
| mercapto | CC(=O)NCC(=O)c1cccc(S)c1 | CN=C(CNC(C)=O)c1cccc(S)c1 + O | 0.3 |
| isopropyl | CC(=O)NCC(=O)c1cccc(C(C)C)c1 | CN=C(CNC(C)=O)c1cccc(C(C)C)c1 + O | 0.3 |
| methoxycarbonyl | COC(=O)c1cccc(C(=O)CNC(C)=O)c1 | CN=C(CNC(C)=O)c1cccc(C(=O)OC)c1 + O | 0.4 |
| amino | CC(=O)NCC(=O)c1cccc(N)c1 | CN=C(CNC(C)=O)c1cccc(N)c1 + O | 0.5 |
| acetamido | CC(=O)NCC(=O)c1cccc(NC(C)=O)c1 | CN=C(CNC(C)=O)c1cccc(NC(C)=O)c1 + O | 1.8 |